Calculated bond dissociation enthalpy by substituent (isolated molecules, 298.15 K, from a machine-learned potential, ±0.5 kcal/mol)

| substituent | molecule | product | bond dissociation enthalpy (kcal/mol) |
| --- | --- | --- | --- |
| ethyl | CCc1c[nH]c([N+](=O)[O-])n1 | CCc1[c][nH]c([N+](=O)[O-])n1 + [H] | 120.7 |
| formyl | O=Cc1c[nH]c([N+](=O)[O-])n1 | O=Cc1[c][nH]c([N+](=O)[O-])n1 + [H] | 122.3 |
| vinyl | C=Cc1c[nH]c([N+](=O)[O-])n1 | C=Cc1[c][nH]c([N+](=O)[O-])n1 + [H] | 120.8 |
| cyano | N#Cc1c[nH]c([N+](=O)[O-])n1 | N#Cc1[c][nH]c([N+](=O)[O-])n1 + [H] | 122.4 |
| tert-butyl | CC(C)(C)c1c[nH]c([N+](=O)[O-])n1 | CC(C)(C)c1[c][nH]c([N+](=O)[O-])n1 + [H] | 120.4 |
| hydroxy | O=[N+]([O-])c1nc(O)c[nH]1 | O=[N+]([O-])c1nc(O)[c][nH]1 + [H] | 122.7 |
| mercapto | O=[N+]([O-])c1nc(S)c[nH]1 | O=[N+]([O-])c1nc(S)[c][nH]1 + [H] | 121.7 |
| carboxy | O=C(O)c1c[nH]c([N+](=O)[O-])n1 | O=C(O)c1[c][nH]c([N+](=O)[O-])n1 + [H] | 123.2 |